Bonds broken and formed, calculated (gas phase, 298.15 K, bond dissociation enthalpies in kcal/mol, from a machine-learned potential, ±0.6 kcal/mol):

CC(CCS)N(C)C + hydrogen bromide, Br → CC(Br)CCS + dimethylamine, CNC
Broken: C-N in CC(CCS)N(C)C 78.4, Br-H in hydrogen bromide, Br 87.2
Formed: C-Br in CC(Br)CCS 72.3, N-H in dimethylamine, CNC 93.8
ΔH = 165.6 - 166.1 = -0.5 kcal/mol

CC(C)c1cnc2c(c1)CC(C(C)(C)C)NC2 + chloromethane, CCl → methane, C + CC(C)c1cc2c(nc1Cl)CNC(C(C)(C)C)C2
Broken: H-C in CC(C)c1cnc2c(c1)CC(C(C)(C)C)NC2 106.3, C-Cl in chloromethane, CCl 83.6
Formed: H-C in methane, C 104.7, C-Cl in CC(C)c1cc2c(nc1Cl)CNC(C(C)(C)C)C2 92.3
ΔH = 189.9 - 197.0 = -7.1 kcal/mol